## Acidities, computed (gas phase, 298.15 K, from a machine-learned potential, ±2 kJ/mol)

### Sc1cnc(Cl)cn1

| ion formed | atom | deprotonation enthalpy (kJ/mol) |
| --- | --- | --- |
| [S-]c1cnc(Cl)cn1 | S | 1370 |

### CC(=O)c1cnccc1C(C)(C)C

| ion formed | atom | deprotonation enthalpy (kJ/mol) |
| --- | --- | --- |
| [CH2-]C(=O)c1cnccc1C(C)(C)C | C | 1481 |

### CS(=O)(=O)c1csc(CO)n1

| ion formed | atom | deprotonation enthalpy (kJ/mol) |
| --- | --- | --- |
| CS(=O)(=O)c1csc(C[O-])n1 | O | 1464 |
| [CH2-]S(=O)(=O)c1csc(CO)n1 | C | 1498 |

### CC1(NC(=O)Nc2nc(Br)ncc2Cl)CCCCN1

| ion formed | atom | deprotonation enthalpy (kJ/mol) |
| --- | --- | --- |
| CC1(NC(=O)[N-]c2nc(Br)ncc2Cl)CCCCN1 | N | 1396 |
| CC1([N-]C(=O)Nc2nc(Br)ncc2Cl)CCCCN1 | N | 1457 |

### C=C=CCC=O

| ion formed | atom | deprotonation enthalpy (kJ/mol) |
| --- | --- | --- |
| C=C=C[CH-]C=O | C | 1464 |

### CC(=O)COC(=O)c1cccc(F)c1

| ion formed | atom | deprotonation enthalpy (kJ/mol) |
| --- | --- | --- |
| CC(=O)[CH-]OC(=O)c1cccc(F)c1 | C | 1481 |
| [CH2-]C(=O)COC(=O)c1cccc(F)c1 | C | 1496 |

### C=CC=CS(C)=O

| ion formed | atom | deprotonation enthalpy (kJ/mol) |
| --- | --- | --- |
| C=CC=CS([CH2-])=O | C | 1559 |

### C#CCC=CCSC

| ion formed | atom | deprotonation enthalpy (kJ/mol) |
| --- | --- | --- |
| [C-]#CCC=CCSC | C | 1572 |